**Enthalpies of isomers, computed (isolated molecules, 298.15 K)**

C10H17NO (±0.5 kcal/mol):

{"isomer": "CC(=O)NCC#CCC(C)(C)C", "relative_enthalpy_kcal_per_mol": 0.0}
{"isomer": "C=C(C)COC(=N)CC1CCC1", "relative_enthalpy_kcal_per_mol": 13.4}

C12H7BrN6O3 (±0.9 kcal/mol):

{"isomer": "O=C(Cc1cccc2c(Br)nnc(/C=N/O)c12)c1nnon1", "relative_enthalpy_kcal_per_mol": 74.3}
{"isomer": "O=C(c1cn(C(=O)Nc2ccccc2)c(Br)n1)c1nnno1", "relative_enthalpy_kcal_per_mol": 0.0}

C14H17N3O2S (±0.3 kcal/mol):

{"isomer": "C[C@H]1C[C@@H](Cc2cnnc(Oc3cccs3)n2)CCO1", "relative_enthalpy_kcal_per_mol": 0.0}
{"isomer": "C[C@H]1C[C@H](Cc2cnnc(Oc3cccs3)n2)CCO1", "relative_enthalpy_kcal_per_mol": 2.6}